Bond dissociation enthalpies of CS(=O)C1C=CCC=C1 (calculated, isolated molecules, 298.15 K, ±0.02 eV)

bond	radicals formed	bond dissociation enthalpy (eV)
C-S	[CH3] + O=[S]C1C=CCC=C1	2.404
C-S	C[S]=O + [CH]1C=CCC=C1	1.369
C-H	[CH2]S(=O)C1C=CCC=C1 + [H]	4.393
C-H	CS(=O)[C]1C=CCC=C1 + [H]	3.343
C-H	CS(=O)C1[C]=CCC=C1 + [H]	4.809
C-H	CS(=O)C1C=[C]CC=C1 + [H]	4.778
C-H	CS(=O)C1C=C[CH]C=C1 + [H]	3.201